Conformers, computed (gas phase, atoms numbered as in the SMILES, hydrogens last, ±0.1 kcal/mol)

CS(=O)(=O)CC[C@@H](Br)S(C)(=O)=O:

conformer  shape                                                                      energy above the lowest (kcal/mol)
1          C1-S2-C5-C6 63°; S2-C5-C6-C7 69°; C5-C6-C7-Br8 67°; C6-C7-S9-C10 179°      0.00
2          C1-S2-C5-C6 177°; S2-C5-C6-C7 -74°; C5-C6-C7-Br8 166°; C6-C7-S9-C10 -177°  0.11
3          C1-S2-C5-C6 180°; S2-C5-C6-C7 70°; C5-C6-C7-Br8 61°; C6-C7-S9-C10 179°     0.58
4          C1-S2-C5-C6 75°; S2-C5-C6-C7 -179°; C5-C6-C7-Br8 -56°; C6-C7-S9-C10 172°   1.27
5          C1-S2-C5-C6 -70°; S2-C5-C6-C7 -74°; C5-C6-C7-Br8 160°; C6-C7-S9-C10 179°   1.30

CS(=O)(=O)CC[C@@H](Br)c1ccc(C(F)(F)F)cc1:

conformer  shape                                                                                              energy above the lowest (kcal/mol)
1          C1-S2-C5-C6 -174°; S2-C5-C6-C7 -71°; C5-C6-C7-Br8 -180°; C6-C7-C9-C10 115°; C11-C12-C13-F14 -86°   0.00
2          C1-S2-C5-C6 -174°; S2-C5-C6-C7 -72°; C5-C6-C7-Br8 -180°; C6-C7-C9-C10 -64°; C11-C12-C13-F14 -175°  0.00
3          C1-S2-C5-C6 -178°; S2-C5-C6-C7 -73°; C5-C6-C7-Br8 -178°; C6-C7-C9-C10 -62°; C11-C12-C13-F14 -146°  0.03
4          C1-S2-C5-C6 -180°; S2-C5-C6-C7 77°; C5-C6-C7-Br8 63°; C6-C7-C9-C10 114°; C11-C12-C13-F14 -144°     0.55
5          C1-S2-C5-C6 -62°; S2-C5-C6-C7 -69°; C5-C6-C7-Br8 179°; C6-C7-C9-C10 114°; C11-C12-C13-F14 31°      0.64

CS(=O)(=O)CC[C@@H](Br)c1ccc(N)cc1:

conformer  shape                                                                                              energy above the lowest (kcal/mol)
1          C1-S2-C5-C6 -175°; S2-C5-C6-C7 -73°; C5-C6-C7-Br8 -180°; C6-C7-C9-C10 -61°; C11-C12-N13-H26 -157°  0.00
2          C1-S2-C5-C6 -61°; S2-C5-C6-C7 -70°; C5-C6-C7-Br8 178°; C6-C7-C9-C10 117°; C11-C12-N13-H26 26°      0.40
3          C1-S2-C5-C6 -178°; S2-C5-C6-C7 78°; C5-C6-C7-Br8 62°; C6-C7-C9-C10 119°; C11-C12-N13-H26 -156°     0.62
4          C1-S2-C5-C6 -178°; S2-C5-C6-C7 -177°; C5-C6-C7-Br8 178°; C6-C7-C9-C10 130°; C11-C12-N13-H26 156°   0.96
5          C1-S2-C5-C6 -69°; S2-C5-C6-C7 -179°; C5-C6-C7-Br8 175°; C6-C7-C9-C10 -56°; C11-C12-N13-H26 -27°    1.11

CS(=O)(=O)CC[C@@H](Br)c1ccccc1:

conformer  shape                                                                       energy above the lowest (kcal/mol)
1          C1-S2-C5-C6 -177°; S2-C5-C6-C7 -74°; C5-C6-C7-Br8 -179°; C6-C7-C9-C10 114°  0.00
2          C1-S2-C5-C6 -180°; S2-C5-C6-C7 76°; C5-C6-C7-Br8 63°; C6-C7-C9-C10 -61°     0.44
3          C1-S2-C5-C6 177°; S2-C5-C6-C7 176°; C5-C6-C7-Br8 61°; C6-C7-C9-C10 123°     1.00
4          C1-S2-C5-C6 -178°; S2-C5-C6-C7 -178°; C5-C6-C7-Br8 178°; C6-C7-C9-C10 129°  1.13
5          C1-S2-C5-C6 -69°; S2-C5-C6-C7 -177°; C5-C6-C7-Br8 177°; C6-C7-C9-C10 122°   1.26

C[S@@](=O)[C@@H](Br)CCC(C)(C)C:

conformer  shape                                                                    energy above the lowest (kcal/mol)
1          C1-S2-C4-Br5 71°; S2-C4-C6-C7 171°; C4-C6-C7-C8 -179°; C6-C7-C8-C9 178°  0.00
2          C1-S2-C4-Br5 73°; S2-C4-C6-C7 -59°; C4-C6-C7-C8 -179°; C6-C7-C8-C9 63°   0.22
3          C1-S2-C4-Br5 73°; S2-C4-C6-C7 -60°; C4-C6-C7-C8 176°; C6-C7-C8-C9 179°   0.24
4          C1-S2-C4-Br5 70°; S2-C4-C6-C7 167°; C4-C6-C7-C8 -94°; C6-C7-C8-C9 -67°   1.44
5          C1-S2-C4-Br5 -61°; S2-C4-C6-C7 159°; C4-C6-C7-C8 180°; C6-C7-C8-C9 179°  1.98